## Calculated heats of reaction (isolated molecules, 298.15 K, ±0.9 kcal/mol)

{"reaction": "CSc1cccc(C(=O)OCC(=O)O)c1 -> COC(=O)c1cccc(SC)c1 + carbon dioxide (O=C=O)", "type": "loss of carbon dioxide", "delta_h_kcal_per_mol": -8.0}
{"reaction": "CSc1cccc(C(=O)OCC(=O)O)c1 + hydrogen peroxide (OO) -> CS(=O)c1cccc(C(=O)OCC(=O)O)c1 + water (O)", "type": "oxidation of the sulfur atom with hydrogen peroxide", "delta_h_kcal_per_mol": -50.2}
{"reaction": "CSc1cccc(C(=O)OCC(=O)O)c1 + nitric acid (O[N+](=O)[O-]) -> CSc1cc(C(=O)OCC(=O)O)cc([N+](=O)[O-])c1 + water (O)", "type": "nitration of the aromatic ring with nitric acid", "delta_h_kcal_per_mol": -29.2}
{"reaction": "CSc1cccc(C(=O)OCC(=O)O)c1 + chlorine (ClCl) -> CSc1cccc(C(=O)OC(Cl)C(=O)O)c1 + hydrogen chloride (Cl)", "type": "chlorination of a saturated carbon", "delta_h_kcal_per_mol": -24.5}